Geometry (computed, gas phase, Å, at the energy minimum)

50
C17H26F2N2O3
C 0.9731 2.6426 -1.1884
H 0.5019 -0.1659 -1.2320
F 1.0752 4.9091 -1.8479
H -0.7994 1.7029 -0.4116
C -2.0421 -1.9259 1.1412
H 0.2855 -0.1218 1.7891
C 0.8681 -2.4051 3.2830
H -1.9002 0.2325 1.0950
H -3.1153 0.1750 -3.2776
C 0.0232 -2.7618 2.0630
F 0.7177 4.4802 0.2639
H 0.3491 -2.5632 -0.0389
C -2.4837 1.0377 -3.3792
C -0.5748 2.0937 -3.1293
C 0.4482 4.0448 -0.9989
H -0.0583 -6.0174 2.4353
H 0.1973 -4.8417 3.7387
C -1.4212 2.9584 -3.7462
H 2.5841 -0.6611 -0.5023
O 0.5316 -1.6290 4.1418
C 0.0894 -0.5848 0.8159
H -3.0938 -1.7915 1.3883
O 0.2216 -4.1357 1.7750
H 1.3370 1.2521 -2.7809
H 0.3984 2.0910 0.8039
H 1.8545 -2.9017 3.2986
H 1.3459 2.9307 -3.2873
N 2.2454 0.2515 -0.2337
H 2.6043 1.6892 1.2450
H -3.5687 2.6397 -4.3630
C -0.2859 -5.0104 2.7711
C -2.6673 2.2696 -3.9086
H 2.0394 2.6735 -0.9595
O -1.2164 0.9083 -2.8974
C 2.8510 0.6502 1.0290
C -1.4364 -0.6227 0.6017
N -1.3501 -2.4345 2.3174
H 2.5436 0.0497 1.8938
C 0.6211 -2.0119 0.8644
H 1.7102 -2.0416 0.9375
H -1.6603 -0.5342 -0.4658
H -1.1796 3.9613 -4.0528
H -0.6250 4.1426 -1.1636
C 0.7839 0.2615 -0.2652
H -1.3600 -4.8853 2.8891
C 0.2738 1.7033 -0.2093
C 0.8309 2.2086 -2.6562
H 3.9329 0.5833 0.9365
H -1.4015 -1.7908 3.0978
H -1.9977 -2.7053 0.3794

Structure: CN[C@H](C[C@@H](Cc1ccco1)C(F)F)[C@H]1CCN[C@@](C=O)(OC)C1